## Heats of reaction (computed, isolated molecules, 298.15 K, ±0.4 to 1.1 kcal/mol)

reaction	type	reaction enthalpy (kcal/mol)
COC(=O)c1cccc(C2CC2)c1 + ClCl ⇌ O=C(OCCl)c1cccc(C2CC2)c1 + Cl	chlorination of a saturated carbon	-27.1
COC(=O)c1cccc(C2CC2)c1 + O ⇌ CO + O=C(O)c1cccc(C2CC2)c1	hydrolysis of the C(=O)-O bond	4.9
COC(=O)c1cccc(C2CC2)c1 + C ⇌ COC=O + Cc1cccc(C2CC2)c1	exchange of groups with methane	10.3
COC(=O)c1cccc(C2CC2)c1 + ClCl ⇌ COC(=O)c1cccc(C2(Cl)CC2)c1 + Cl	chlorination of a saturated carbon	-27.8
COC(=O)c1cccc(C2CC2)c1 + ClCl ⇌ COC(=O)c1ccc(Cl)c(C2CC2)c1 + Cl	chlorination of the aromatic ring	-28.9
COC(=O)c1cccc(C2CC2)c1 + [H][H] ⇌ COC(=O)c1cccc(C(C)C)c1	opening of the three-membered ring with hydrogen	-36.5
COC(=O)c1cccc(C2CC2)c1 + ClCl ⇌ COC(=O)c1cccc(C2CC2)c1Cl + Cl	chlorination of the aromatic ring	-23.1
COC(=O)c1cccc(C2CC2)c1 + O[N+](=O)[O-] ⇌ COC(=O)c1ccc([N+](=O)[O-])c(C2CC2)c1 + O	nitration of the aromatic ring with nitric acid	-26.6
CCOC1(NO)CCCSC1C#Cc1cccnc1 + C ⇌ CC + COC1(NO)CCCSC1C#Cc1cccnc1	exchange of groups with methane	9.3
CCOC1(NO)CCCSC1C#Cc1cccnc1 + ClCl ⇌ CCOC1(NO)CCCSC1C#Cc1cnccc1Cl + Cl	chlorination of the aromatic ring	-28.9
CCOC1(NO)CCCSC1C#Cc1cccnc1 + ClCl ⇌ CC(Cl)OC1(NO)CCCSC1C#Cc1cccnc1 + Cl	chlorination of a saturated carbon	-33.4
CCOC1(NO)CCCSC1C#Cc1cccnc1 + O[N+](=O)[O-] ⇌ CCOC1(NO)CCCSC1C#Cc1ccc([N+](=O)[O-])nc1 + O	nitration of the aromatic ring with nitric acid	-25.8
CCOC1(NO)CCCSC1C#Cc1cccnc1 + OO ⇌ CCOC1(NO)CCCS(=O)C1C#Cc1cccnc1 + O	oxidation of the sulfur atom with hydrogen peroxide	-49.4
CCOC1(NO)CCCSC1C#Cc1cccnc1 + ClCl ⇌ CCOC1(NO)CC(Cl)CSC1C#Cc1cccnc1 + Cl	chlorination of a saturated carbon	-31.0
CCOC1(NO)CCCSC1C#Cc1cccnc1 + O[N+](=O)[O-] ⇌ CCOC1(NO)CCCSC1C#Cc1cncc([N+](=O)[O-])c1 + O	nitration of the aromatic ring with nitric acid	-26.1
CCCSC + ClCl ⇌ CCCSCCl + Cl	chlorination of a saturated carbon	-28.0
CCCSC + ClCl ⇌ CSCCCCl + Cl	chlorination of a saturated carbon	-29.3
CCCSC + C ⇌ CC + CCSC	exchange of groups with methane	2.8
CCCSC + OO ⇌ CCCS(C)=O + O	oxidation of the sulfur atom with hydrogen peroxide	-52.9
OB(O)C=CC1CC1Oc1ccccc1 + [H][H] ⇌ CC(C=CB(O)O)COc1ccccc1	opening of the three-membered ring with hydrogen	-34.8
OB(O)C=CC1CC1Oc1ccccc1 + O ⇌ OB(O)CC(O)C1CC1Oc1ccccc1	addition of water to the C=C bond	-10.7
OB(O)C=CC1CC1Oc1ccccc1 + ClCl ⇌ OB(O)C=CC1(Cl)CC1Oc1ccccc1 + Cl	chlorination of a saturated carbon	-29.6
OB(O)C=CC1CC1Oc1ccccc1 + Br ⇌ OB(O)CC(Br)C1CC1Oc1ccccc1	addition of hydrogen bromide to the C=C bond	-14.9
OB(O)C=CC1CC1Oc1ccccc1 + Cl ⇌ OB(O)CC(Cl)C1CC1Oc1ccccc1	addition of hydrogen chloride to the C=C bond	-14.9
OB(O)C=CC1CC1Oc1ccccc1 + [H][H] ⇌ CC(CC=CB(O)O)Oc1ccccc1	opening of the three-membered ring with hydrogen	-36.3
OB(O)C=CC1CC1Oc1ccccc1 + O ⇌ OB(O)C(O)CC1CC1Oc1ccccc1	addition of water to the C=C bond	-5.9
OB(O)C=CC1CC1Oc1ccccc1 + ClCl ⇌ OB(O)C=CC1C(Cl)C1Oc1ccccc1 + Cl	chlorination of a saturated carbon	-26.7
CCC1CCC(=O)C(C(F)(F)F)C1 + NO ⇌ CCC1CCC(=NO)C(C(F)(F)F)C1 + O	oxime formation	-10.7
CCC1CCC(=O)C(C(F)(F)F)C1 + ClCl ⇌ CCC1CC(C(F)(F)F)C(=O)CC1Cl + Cl	chlorination of a saturated carbon	-30.3
CCC1CCC(=O)C(C(F)(F)F)C1 + ClCl ⇌ CC(Cl)C1CCC(=O)C(C(F)(F)F)C1 + Cl	chlorination of a saturated carbon	-30.7
CCC1CCC(=O)C(C(F)(F)F)C1 + C ⇌ CCC1CCC(=O)C(C)C1 + FC(F)F	exchange of groups with methane	5.3
CCC1CCC(=O)C(C(F)(F)F)C1 + CO ⇌ CCC1CCC(O)(OC)C(C(F)(F)F)C1	addition of methanol to the carbonyl group	-10.7
CCC1CCC(=O)C(C(F)(F)F)C1 + C#N ⇌ CCC1CCC(O)(C#N)C(C(F)(F)F)C1	addition of hydrogen cyanide to the carbonyl group	-12.9
CCC1CCC(=O)C(C(F)(F)F)C1 + C ⇌ CC + CC1CCC(=O)C(C(F)(F)F)C1	exchange of groups with methane	2.2
CCC1CCC(=O)C(C(F)(F)F)C1 + CN ⇌ CCC1CCC(=NC)C(C(F)(F)F)C1 + O	imine formation with methylamine	-1.3
NC1CCC(=O)C([N+](=O)[O-])C1 + NO ⇌ NC1CCC(=NO)C([N+](=O)[O-])C1 + O	oxime formation	-12.7
NC1CCC(=O)C([N+](=O)[O-])C1 + O ⇌ NC1CCC(O)(O)C([N+](=O)[O-])C1	hydration of the carbonyl group	-10.7
NC1CCC(=O)C([N+](=O)[O-])C1 + ClCl ⇌ NC1(Cl)CCC(=O)C([N+](=O)[O-])C1 + Cl	chlorination of a saturated carbon	-35.5
NC1CCC(=O)C([N+](=O)[O-])C1 + ClCl ⇌ NC1CC([N+](=O)[O-])C(=O)CC1Cl + Cl	chlorination of a saturated carbon	-29.9
NC1CCC(=O)C([N+](=O)[O-])C1 + CN ⇌ CN=C1CCC(N)CC1[N+](=O)[O-] + O	imine formation with methylamine	-2.5
NC1CCC(=O)C([N+](=O)[O-])C1 + 3 [H][H] ⇌ NC1CCC(=O)C(N)C1 + 2 O	reduction of the nitro group with hydrogen	-107.2
NC1CCC(=O)C([N+](=O)[O-])C1 + [H][H] ⇌ NC1CCC(O)C([N+](=O)[O-])C1	hydrogenation of the C=O bond	-19.7
NC1CCC(=O)C([N+](=O)[O-])C1 + CO ⇌ COC1(O)CCC(N)CC1[N+](=O)[O-]	addition of methanol to the carbonyl group	-14.8
CN(C)c1cscc1C(=O)O + O[N+](=O)[O-] ⇌ CN(C)c1csc([N+](=O)[O-])c1C(=O)O + O	nitration of the aromatic ring with nitric acid	-19.1
CN(C)c1cscc1C(=O)O + C ⇌ Cc1cscc1N(C)C + O=CO	exchange of groups with methane	10.1
CN(C)c1cscc1C(=O)O + ClCl ⇌ CN(C)c1c(C(=O)O)csc1Cl + Cl	chlorination of the aromatic ring	-24.7
CN(C)c1cscc1C(=O)O + O[N+](=O)[O-] ⇌ CN(C)c1c(C(=O)O)csc1[N+](=O)[O-] + O	nitration of the aromatic ring with nitric acid	-23.2
CN(C)c1cscc1C(=O)O + CN ⇌ CNC(=O)c1cscc1N(C)C + O	condensation of the acid with methylamine	-8.1
CN(C)c1cscc1C(=O)O + ClCl ⇌ CN(CCl)c1cscc1C(=O)O + Cl	chlorination of a saturated carbon	-31.9
CN(C)c1cscc1C(=O)O + ClCl ⇌ CN(C)c1csc(Cl)c1C(=O)O + Cl	chlorination of the aromatic ring	-22.1
CN(C)c1cscc1C(=O)O ⇌ CN(C)c1ccsc1 + O=C=O	loss of carbon dioxide	-4.3
CC(=O)Nc1c[nH]c(NC(C)=O)n1 + ClCl ⇌ CC(=O)Nc1nc(NC(C)=O)c(Cl)[nH]1 + Cl	chlorination of the aromatic ring	-21.3
CC(=O)Nc1c[nH]c(NC(C)=O)n1 + ClCl ⇌ CC(=O)Nc1nc(NC(=O)CCl)c[nH]1 + Cl	chlorination of a saturated carbon	-26.8
CC(=O)Nc1c[nH]c(NC(C)=O)n1 + C ⇌ CC + CC(=O)Nc1c[nH]c(NC=O)n1	exchange of groups with methane	9.5
CC(=O)Nc1c[nH]c(NC(C)=O)n1 + ClCl ⇌ CC(=O)Nc1c[nH]c(NC(=O)CCl)n1 + Cl	chlorination of a saturated carbon	-25.9
CC(=O)Nc1c[nH]c(NC(C)=O)n1 + O[N+](=O)[O-] ⇌ CC(=O)Nc1nc(NC(C)=O)c([N+](=O)[O-])[nH]1 + O	nitration of the aromatic ring with nitric acid	-27.8
CC(=O)Nc1c[nH]c(NC(C)=O)n1 + O ⇌ CC(=O)Nc1c[nH]c(N)n1 + CC(=O)O	hydrolysis of the C(=O)-N bond	6.1
CC(=O)Nc1c[nH]c(NC(C)=O)n1 + O ⇌ CC(=O)Nc1nc(N)c[nH]1 + CC(=O)O	hydrolysis of the C(=O)-N bond	5.4
NCc1nc(C2CC2)cc(C(F)(F)F)n1 + C ⇌ CN + Cc1nc(C2CC2)cc(C(F)(F)F)n1	exchange of groups with methane	4.3
NCc1nc(C2CC2)cc(C(F)(F)F)n1 + O[N+](=O)[O-] ⇌ NCc1nc(C2CC2)c([N+](=O)[O-])c(C(F)(F)F)n1 + O	nitration of the aromatic ring with nitric acid	-18.2
NCc1nc(C2CC2)cc(C(F)(F)F)n1 + [H][H] ⇌ CCCc1cc(C(F)(F)F)nc(CN)n1	opening of the three-membered ring with hydrogen	-33.6
NCc1nc(C2CC2)cc(C(F)(F)F)n1 + ClCl ⇌ NCc1nc(C2CC2Cl)cc(C(F)(F)F)n1 + Cl	chlorination of a saturated carbon	-26.7
NCc1nc(C2CC2)cc(C(F)(F)F)n1 + C ⇌ Cc1cc(C2CC2)nc(CN)n1 + FC(F)F	exchange of groups with methane	1.1
NCc1nc(C2CC2)cc(C(F)(F)F)n1 + ClCl ⇌ NCc1nc(C(F)(F)F)cc(C2(Cl)CC2)n1 + Cl	chlorination of a saturated carbon	-27.2
NCc1nc(C2CC2)cc(C(F)(F)F)n1 + [H][H] ⇌ CC(C)c1cc(C(F)(F)F)nc(CN)n1	opening of the three-membered ring with hydrogen	-35.0
NCc1nc(C2CC2)cc(C(F)(F)F)n1 + ClCl ⇌ NCc1nc(C2CC2)c(Cl)c(C(F)(F)F)n1 + Cl	chlorination of the aromatic ring	-23.5
Cc1cccnc1C + O[N+](=O)[O-] ⇌ Cc1cc([N+](=O)[O-])cnc1C + O	nitration of the aromatic ring with nitric acid	-29.4
Cc1cccnc1C + ClCl ⇌ Cc1ccc(Cl)nc1C + Cl	chlorination of the aromatic ring	-31.0
Cc1cccnc1C + ClCl ⇌ Cc1ncccc1CCl + Cl	chlorination of a saturated carbon	-26.7
Cc1cccnc1C + O[N+](=O)[O-] ⇌ Cc1nccc([N+](=O)[O-])c1C + O	nitration of the aromatic ring with nitric acid	-26.1
Cc1cccnc1C + ClCl ⇌ Cc1cccnc1CCl + Cl	chlorination of a saturated carbon	-26.8
Cc1cccnc1C + ClCl ⇌ Cc1nccc(Cl)c1C + Cl	chlorination of the aromatic ring	-29.2
C=CCOC(C=C)CC#N + O ⇌ C=CC(CC#N)OCCCO	addition of water to the C=C bond	-10.4
C=CCOC(C=C)CC#N + C=CC=C ⇌ C=CC(CC#N)OCC1CC=CCC1	Diels-Alder reaction with 1,3-butadiene	-40.7
C=CCOC(C=C)CC#N + O ⇌ C=CCOC(CC#N)C(C)O	addition of water to the C=C bond	-12.6
C=CCOC(C=C)CC#N + BrBr ⇌ C=CCOC(CC#N)C(Br)CBr	addition of bromine to the C=C bond	-27.4
C=CCOC(C=C)CC#N + C=CC=C ⇌ C=CCOC(CC#N)C1CC=CCC1	Diels-Alder reaction with 1,3-butadiene	-39.1
C=CCOC(C=C)CC#N + Cl ⇌ C=CC(CC#N)OCC(C)Cl	addition of hydrogen chloride to the C=C bond	-17.9
C=CCOC(C=C)CC#N + C ⇌ C=CC + C=CCOCCC#N	exchange of groups with methane	5.6
C=CCOC(C=C)CC#N + [H][H] ⇌ C=CC(CC#N)OCCC	hydrogenation of the C=C bond	-31.1
C=CCNc1cccc(F)c1 + O ⇌ OCCCNc1cccc(F)c1	addition of water to the C=C bond	-10.1
C=CCNc1cccc(F)c1 + ClCl ⇌ C=CC(Cl)Nc1cccc(F)c1 + Cl	chlorination of a saturated carbon	-32.7
C=CCNc1cccc(F)c1 + O ⇌ CC(O)CNc1cccc(F)c1	addition of water to the C=C bond	-14.1
C=CCNc1cccc(F)c1 + Br ⇌ Fc1cccc(NCCCBr)c1	addition of hydrogen bromide to the C=C bond	-18.0
C=CCNc1cccc(F)c1 + BrBr ⇌ Fc1cccc(NCC(Br)CBr)c1	addition of bromine to the C=C bond	-30.1
C=CCNc1cccc(F)c1 + O[N+](=O)[O-] ⇌ C=CCNc1cc(F)ccc1[N+](=O)[O-] + O	nitration of the aromatic ring with nitric acid	-32.9
C=CCNc1cccc(F)c1 + ClCl ⇌ C=CCNc1cccc(F)c1Cl + Cl	chlorination of the aromatic ring	-28.1
C=CCNc1cccc(F)c1 + Cl ⇌ CC(Cl)CNc1cccc(F)c1	addition of hydrogen chloride to the C=C bond	-18.7